A relaxed molecule: computed positions (Å); atoms in no particular order

Positions:
H1 4.768 2.021 -1.974
H2 -1.370 -2.591 -0.279
C3 2.805 2.179 -2.892
H4 -1.073 -2.469 3.993
H5 -2.079 1.073 1.804
H6 -2.712 0.821 -0.562
C7 3.713 1.812 -1.956
C8 0.491 0.524 -0.766
H9 -0.939 -3.732 1.868
H10 0.647 0.009 0.173
H11 -2.423 -0.674 -1.413
C12 -1.586 -0.619 3.029
C13 -0.734 0.605 -1.299
H14 -1.648 -0.061 3.954
C15 1.679 1.088 -1.362
H16 2.876 2.722 -3.815
C17 2.980 1.100 -0.956
C18 -1.980 0.020 -0.694
C19 -1.832 0.019 1.819
C20 -1.434 -2.038 0.650
C21 -1.263 -1.971 3.052
H22 3.361 0.653 -0.055
C23 -1.187 -2.680 1.858
C24 -1.760 -0.683 0.616
O25 1.561 1.748 -2.551
H26 -0.858 1.126 -2.241

Bonds of each atom but hydrogen, with their lengths:
C3: C7 1.355, H16 1.073, O25 1.360
C7: H1 1.076, C3 1.355, C17 1.430
C8: H10 1.082, C13 1.338, C15 1.444
C12: H14 1.082, C19 1.390, C21 1.390
C13: C8 1.338, C18 1.504, H26 1.084
C15: C8 1.444, C17 1.363, O25 1.365
C17: C7 1.430, C15 1.363, H22 1.076
C18: H6 1.093, H11 1.093, C13 1.504, C24 1.503
C19: H5 1.083, C12 1.390, C24 1.395
C20: H2 1.083, C23 1.390, C24 1.394
C21: H4 1.081, C12 1.390, C23 1.391
C23: H9 1.081, C20 1.390, C21 1.391
C24: C18 1.503, C19 1.395, C20 1.394
O25: C3 1.360, C15 1.365

Double bond: C8=C13
Aromatic bonds: C3:C7, C3:O25, C7:C17, C12:C19, C12:C21, C15:C17, C15:O25, C19:C24, C20:C23, C20:C24, C21:C23

SMILES: C(=C\c1ccco1)/Cc1ccccc1

Atoms in the order of the SMILES: C13, C8, C15, C17, C7, C3, O25, C18, C24, C19, C12, C21, C23, C20